## Vibrations (computed, isolated molecules, harmonic)

### CC(C)c1cnc(CC(=O)c2nnco2)cc1C=O, C13H13N3O3

Harmonic vibrations (cm^-1): 16, 26, 44, 48, 77, 95, 107, 161, 170, 180, 199, 211, 229, 249, 284, 307, 342, 369, 394, 428, 460, 479, 517, 531, 579, 616, 658, 659, 675, 722, 755, 781, 825, 871, 909, 913, 935, 942, 952, 967, 976, 980, 985, 1012, 1015, 1082, 1103, 1116, 1143, 1150, 1176, 1213, 1223, 1248, 1266, 1272, 1313, 1333, 1337, 1375, 1396, 1406, 1424, 1430, 1438, 1457, 1493, 1500, 1510, 1520, 1524, 1547, 1569, 1598, 1648, 1750, 1778, 2990, 3032, 3039, 3045, 3060, 3110, 3115, 3116, 3117, 3122, 3194, 3201, 3300
Zero-point energy: 649 kJ/mol
Entropy at 298.15 K (vibrations below 60 cm^-1 counted as 60): 564.3 J/(mol K)
Rotational constants (GHz): 0.594, 0.221, 0.206

### N#C[C@@H]1C[C@@H](c2ccccc2)OC1=O, C11H9NO2

Harmonic vibrations (cm^-1): 36, 49, 67, 130, 153, 217, 240, 328, 373, 409, 418, 476, 495, 553, 575, 600, 625, 702, 715, 748, 770, 819, 826, 864, 937, 974, 994, 997, 1012, 1017, 1027, 1050, 1064, 1094, 1113, 1166, 1175, 1176, 1204, 1239, 1282, 1288, 1319, 1335, 1357, 1378, 1386, 1484, 1500, 1534, 1634, 1654, 1867, 2306, 3060, 3082, 3103, 3153, 3166, 3189, 3198, 3206, 3214
Zero-point energy: 467 kJ/mol
Entropy at 298.15 K (vibrations below 60 cm^-1 counted as 60): 443.9 J/(mol K)
Rotational constants (GHz): 1.480, 0.428, 0.391

### O=[N+]([O-])c1c[nH]c(C(F)(F)F)n1, C4H2F3N3O2

Harmonic vibrations (cm^-1): 19, 63, 109, 126, 224, 250, 312, 400, 413, 485, 550, 556, 607, 611, 642, 747, 762, 766, 829, 836, 979, 1006, 1106, 1158, 1212, 1233, 1255, 1348, 1407, 1419, 1482, 1559, 1604, 1618, 3309, 3655
Zero-point energy: 207 kJ/mol
Entropy at 298.15 K (vibrations below 60 cm^-1 counted as 60): 413.7 J/(mol K)
Rotational constants (GHz): 2.393, 0.511, 0.454

### CC(=O)N/N=C/C=C/OC(C)=O, C7H10N2O3

Harmonic vibrations (cm^-1): 32, 46, 54, 78, 88, 125, 136, 143, 172, 240, 281, 308, 385, 410, 465, 499, 530, 594, 596, 603, 622, 675, 854, 865, 922, 933, 979, 1013, 1034, 1063, 1072, 1140, 1185, 1201, 1250, 1278, 1316, 1345, 1364, 1411, 1415, 1473, 1480, 1484, 1487, 1514, 1643, 1709, 1768, 1825, 3062, 3066, 3067, 3141, 3142, 3180, 3187, 3205, 3220, 3525
Zero-point energy: 448 kJ/mol
Entropy at 298.15 K (vibrations below 60 cm^-1 counted as 60): 490.1 J/(mol K)
Rotational constants (GHz): 4.496, 0.234, 0.223

### CC(=O)N/N=C/C=C\OC(C)=O, C7H10N2O3

Harmonic vibrations (cm^-1): 30, 43, 55, 73, 79, 123, 137, 143, 195, 219, 293, 324, 392, 437, 521, 537, 542, 594, 596, 596, 642, 712, 797, 864, 940, 941, 966, 997, 1033, 1064, 1072, 1075, 1172, 1193, 1248, 1250, 1330, 1347, 1402, 1413, 1416, 1473, 1480, 1484, 1487, 1516, 1632, 1704, 1769, 1828, 3067, 3067, 3091, 3141, 3142, 3180, 3186, 3216, 3247, 3525
Zero-point energy: 449 kJ/mol
Entropy at 298.15 K (vibrations below 60 cm^-1 counted as 60): 489.6 J/(mol K)
Rotational constants (GHz): 3.036, 0.273, 0.252

### CN(C)[C@@]12CCCC[C@@H](NN)[C@H]1[C@H](F)CN2C(N)=O, C12H24FN5O

Harmonic vibrations (cm^-1): 50, 54, 65, 105, 114, 122, 140, 147, 167, 190, 219, 233, 248, 269, 282, 291, 310, 320, 343, 348, 379, 394, 410, 422, 436, 448, 473, 492, 516, 537, 545, 596, 625, 651, 672, 738, 771, 783, 826, 845, 874, 912, 930, 946, 964, 980, 993, 1028, 1056, 1063, 1069, 1077, 1087, 1106, 1111, 1121, 1126, 1132, 1152, 1158, 1180, 1189, 1208, 1221, 1227, 1231, 1249, 1275, 1288, 1297, 1305, 1315, 1335, 1353, 1360, 1365, 1382, 1384, 1389, 1393, 1405, 1406, 1437, 1444, 1450, 1478, 1484, 1494, 1498, 1501, 1503, 1507, 1515, 1521, 1529, 1533, 1634, 1678, 1745, 2986, 3006, 3016, 3022, 3023, 3034, 3036, 3037, 3046, 3068, 3071, 3073, 3081, 3086, 3099, 3127, 3135, 3155, 3168, 3447, 3523, 3564, 3587, 3706
Zero-point energy: 1000 kJ/mol
Entropy at 298.15 K (vibrations below 60 cm^-1 counted as 60): 576.9 J/(mol K)
Rotational constants (GHz): 0.526, 0.334, 0.283